Vibrations, computed (gas phase, harmonic):

CSc1cccc(C(=O)OCC(C)C)c1, C12H16O2S

Frequencies (harmonic, cm-1): 24, 38, 50, 52, 78, 125, 150, 185, 198, 220, 238, 253, 268, 280, 321, 362, 375, 416, 426, 431, 476, 511, 554, 670, 691, 742, 759, 764, 823, 841, 846, 915, 933, 936, 936, 964, 976, 987, 990, 998, 1013, 1029, 1109, 1122, 1156, 1162, 1189, 1205, 1211, 1290, 1312, 1323, 1342, 1347, 1361, 1383, 1408, 1416, 1430, 1459, 1477, 1489, 1493, 1496, 1502, 1509, 1512, 1519, 1624, 1638, 1770, 3028, 3030, 3047, 3054, 3068, 3101, 3106, 3118, 3123, 3128, 3139, 3150, 3178, 3199, 3224, 3227
Zero-point energy: 161.6 kcal/mol
Entropy at 298.15 K (vibrations below 60 cm^-1 counted as 60): 533.4 J/(mol K)
Rotational constants (GHz): 1.181, 0.228, 0.203

c1nnnc2c1C[C@H]1CCCCC[C@@H]1C2, C12H17N3

Frequencies (harmonic, cm-1): 53, 80, 134, 162, 195, 240, 259, 272, 318, 349, 362, 382, 403, 455, 484, 515, 519, 562, 643, 662, 757, 775, 790, 820, 832, 863, 873, 897, 933, 945, 967, 970, 978, 1000, 1044, 1060, 1079, 1088, 1110, 1121, 1143, 1161, 1166, 1177, 1220, 1238, 1246, 1254, 1259, 1280, 1286, 1312, 1327, 1338, 1350, 1361, 1373, 1387, 1393, 1396, 1403, 1407, 1415, 1424, 1474, 1478, 1489, 1492, 1493, 1502, 1510, 1586, 1608, 2984, 2997, 3014, 3016, 3017, 3018, 3023, 3027, 3029, 3061, 3064, 3067, 3068, 3073, 3074, 3091, 3171
Zero-point energy: 175.4 kcal/mol
Entropy at 298.15 K (vibrations below 60 cm^-1 counted as 60): 450.6 J/(mol K)
Rotational constants (GHz): 1.546, 0.355, 0.306

CS(=O)(=O)C/C=N/CS, C4H9NO2S2

Frequencies (harmonic, cm-1): 34, 62, 90, 118, 196, 230, 255, 277, 310, 332, 362, 404, 467, 509, 586, 694, 730, 777, 817, 892, 969, 977, 986, 1040, 1064, 1097, 1179, 1199, 1243, 1262, 1305, 1359, 1375, 1394, 1447, 1459, 1465, 1490, 1706, 2695, 3033, 3056, 3060, 3081, 3127, 3154, 3167, 3177
Zero-point energy: 85.4 kcal/mol
Entropy at 298.15 K (vibrations below 60 cm^-1 counted as 60): 431.3 J/(mol K)
Rotational constants (GHz): 2.456, 0.598, 0.549